## Calculated conformers (gas phase, atoms numbered as in the SMILES, hydrogens last, ±0.4 kJ/mol)

### CC[P@@](C)[C@@]1(C(N)=O)CC[C@@](F)(P(C)C)NC1

conformer: shape | energy above the lowest (kJ/mol)
1: C1-C2-P3-C4 176°; C2-P3-C5-C6 64°; P3-C5-C6-N7 56°; C5-C6-N7-H26 -18°; C10-C11-P13-C14 -79° | 0.0
2: C1-C2-P3-C4 77°; C2-P3-C5-C6 -43°; P3-C5-C6-N7 100°; C5-C6-N7-H26 175°; C10-C11-P13-C14 -175°; P3 on C5 equatorial; C6 on C5 axial; F12 on C11 equatorial; P13 on C11 axial | 2.0
3: C1-C2-P3-C4 -19°; C2-P3-C5-C6 -41°; P3-C5-C6-N7 -100°; C5-C6-N7-H26 -172°; C10-C11-P13-C14 -171°; P3 on C5 equatorial; C6 on C5 axial; F12 on C11 equatorial; P13 on C11 axial | 2.2
4: C1-C2-P3-C4 65°; C2-P3-C5-C6 178°; P3-C5-C6-N7 -55°; C5-C6-N7-H26 23°; C10-C11-P13-C14 -172° | 3.9
5: C1-C2-P3-C4 77°; C2-P3-C5-C6 74°; P3-C5-C6-N7 50°; C5-C6-N7-H26 -17°; C10-C11-P13-C14 -68° | 8.2

### CC[P@@](C)[C@@]1(C(N)=O)CC[C@](F)(P(C)C)NC1

1: C1-C2-P3-C4 -23°; C2-P3-C5-C6 -43°; P3-C5-C6-N7 -90°; C5-C6-N7-H26 15°; C10-C11-P13-C14 161°; P3 on C5 equatorial; C6 on C5 axial; F12 on C11 axial; P13 on C11 equatorial | 0.0
2: C1-C2-P3-C4 78°; C2-P3-C5-C6 -42°; P3-C5-C6-N7 96°; C5-C6-N7-H26 6°; C10-C11-P13-C14 73° | 0.9
3: C1-C2-P3-C4 177°; C2-P3-C5-C6 -38°; P3-C5-C6-N7 96°; C5-C6-N7-H26 177°; C10-C11-P13-C14 73° | 3.0
4: C1-C2-P3-C4 -174°; C2-P3-C5-C6 81°; P3-C5-C6-N7 45°; C5-C6-N7-H26 -178°; C10-C11-P13-C14 -76° | 3.4
5: C1-C2-P3-C4 -178°; C2-P3-C5-C6 -157°; P3-C5-C6-N7 92°; C5-C6-N7-H26 -171°; C10-C11-P13-C14 -81°; P3 on C5 equatorial; C6 on C5 axial; F12 on C11 axial; P13 on C11 equatorial | 10.7

### CC[P@@](C)[C@]1(C(N)=O)CC[C@@](F)(P(C)C)NC1

1: C1-C2-P3-C4 -25°; C2-P3-C5-C6 -41°; P3-C5-C6-N7 -84°; C5-C6-N7-H26 -176°; C10-C11-P13-C14 -62°; P3 on C5 equatorial; C6 on C5 axial; F12 on C11 axial; P13 on C11 equatorial | 0.0
2: C1-C2-P3-C4 78°; C2-P3-C5-C6 -165°; P3-C5-C6-N7 -59°; C5-C6-N7-H26 172°; C10-C11-P13-C14 67°; P3 on C5 equatorial; C6 on C5 axial; F12 on C11 axial; P13 on C11 equatorial; hydrogen bond N16-H···O8 2.26 Å | 1.6
3: C1-C2-P3-C4 73°; C2-P3-C5-C6 62°; P3-C5-C6-N7 64°; C5-C6-N7-H26 -169°; C10-C11-P13-C14 -176°; P3 on C5 equatorial; C6 on C5 axial; F12 on C11 axial; P13 on C11 equatorial | 2.4
4: C1-C2-P3-C4 -176°; C2-P3-C5-C6 81°; P3-C5-C6-N7 56°; C5-C6-N7-H26 -172°; C10-C11-P13-C14 -177°; P3 on C5 equatorial; C6 on C5 axial; F12 on C11 axial; P13 on C11 equatorial | 2.9